Bond dissociation enthalpy by substituent (calculated, gas phase, 298.15 K, ±2 kJ/mol)

| substituent | molecule | product | bond dissociation enthalpy (kJ/mol) |
| --- | --- | --- | --- |
| methyl | CCOC(=O)C(N)C(F)(F)F | CCOC(=O)C([NH])C(F)(F)F + [H] | 435 |
| bromo | NC(C(=O)OCBr)C(F)(F)F | [NH]C(C(=O)OCBr)C(F)(F)F + [H] | 436 |
| dimethylamino | CN(C)COC(=O)C(N)C(F)(F)F | CN(C)COC(=O)C([NH])C(F)(F)F + [H] | 434 |
| methylsulfonyl | CS(=O)(=O)COC(=O)C(N)C(F)(F)F | CS(=O)(=O)COC(=O)C([NH])C(F)(F)F + [H] | 435 |
| cyclopropyl | NC(C(=O)OCC1CC1)C(F)(F)F | [NH]C(C(=O)OCC1CC1)C(F)(F)F + [H] | 437 |
| nitro | NC(C(=O)OC[N+](=O)[O-])C(F)(F)F | [NH]C(C(=O)OC[N+](=O)[O-])C(F)(F)F + [H] | 439 |
| formyl | NC(C(=O)OCC=O)C(F)(F)F | [NH]C(C(=O)OCC=O)C(F)(F)F + [H] | 433 |
| hydroxymethyl | NC(C(=O)OCCO)C(F)(F)F | [NH]C(C(=O)OCCO)C(F)(F)F + [H] | 438 |
| benzyl | NC(C(=O)OCCc1ccccc1)C(F)(F)F | [NH]C(C(=O)OCCc1ccccc1)C(F)(F)F + [H] | 437 |
| H | COC(=O)C(N)C(F)(F)F | COC(=O)C([NH])C(F)(F)F + [H] | 437 |
| mercapto | NC(C(=O)OCS)C(F)(F)F | [NH]C(C(=O)OCS)C(F)(F)F + [H] | 438 |
| carbamoyl | NC(=O)COC(=O)C(N)C(F)(F)F | [NH]C(C(=O)OCC(N)=O)C(F)(F)F + [H] | 434 |
| acetyl | CC(=O)COC(=O)C(N)C(F)(F)F | CC(=O)COC(=O)C([NH])C(F)(F)F + [H] | 438 |
| methylthio | CSCOC(=O)C(N)C(F)(F)F | CSCOC(=O)C([NH])C(F)(F)F + [H] | 440 |
| trifluoromethyl | NC(C(=O)OCC(F)(F)F)C(F)(F)F | [NH]C(C(=O)OCC(F)(F)F)C(F)(F)F + [H] | 439 |
| cyano | N#CCOC(=O)C(N)C(F)(F)F | N#CCOC(=O)C([NH])C(F)(F)F + [H] | 439 |
| phenyl | NC(C(=O)OCc1ccccc1)C(F)(F)F | [NH]C(C(=O)OCc1ccccc1)C(F)(F)F + [H] | 437 |
| tert-butyl | CC(C)(C)COC(=O)C(N)C(F)(F)F | CC(C)(C)COC(=O)C([NH])C(F)(F)F + [H] | 435 |
| methoxy | COCOC(=O)C(N)C(F)(F)F | COCOC(=O)C([NH])C(F)(F)F + [H] | 435 |
| vinyl | C=CCOC(=O)C(N)C(F)(F)F | C=CCOC(=O)C([NH])C(F)(F)F + [H] | 437 |
| aminomethyl | NCCOC(=O)C(N)C(F)(F)F | [NH]C(C(=O)OCCN)C(F)(F)F + [H] | 434 |
| methoxycarbonyl | COC(=O)COC(=O)C(N)C(F)(F)F | COC(=O)COC(=O)C([NH])C(F)(F)F + [H] | 433 |
| acetoxy | CC(=O)OCOC(=O)C(N)C(F)(F)F | CC(=O)OCOC(=O)C([NH])C(F)(F)F + [H] | 438 |
| amino | NCOC(=O)C(N)C(F)(F)F | [NH]C(C(=O)OCN)C(F)(F)F + [H] | 437 |
| ethyl | CCCOC(=O)C(N)C(F)(F)F | CCCOC(=O)C([NH])C(F)(F)F + [H] | 437 |
| acetamido | CC(=O)NCOC(=O)C(N)C(F)(F)F | CC(=O)NCOC(=O)C([NH])C(F)(F)F + [H] | 439 |
| carboxy | NC(C(=O)OCC(=O)O)C(F)(F)F | [NH]C(C(=O)OCC(=O)O)C(F)(F)F + [H] | 433 |
| isopropyl | CC(C)COC(=O)C(N)C(F)(F)F | CC(C)COC(=O)C([NH])C(F)(F)F + [H] | 434 |
| chloro | NC(C(=O)OCCl)C(F)(F)F | [NH]C(C(=O)OCCl)C(F)(F)F + [H] | 439 |
| hydroxy | NC(C(=O)OCO)C(F)(F)F | [NH]C(C(=O)OCO)C(F)(F)F + [H] | 440 |
| ethynyl | C#CCOC(=O)C(N)C(F)(F)F | C#CCOC(=O)C([NH])C(F)(F)F + [H] | 438 |
| fluoro | NC(C(=O)OCF)C(F)(F)F | [NH]C(C(=O)OCF)C(F)(F)F + [H] | 436 |